Electron affinities of radicals (calculated, isolated molecules, 298.15 K, ±0.5 kcal/mol)

{"radical": "C=C[CH]C(=O)ON=C", "anion": "C=C[CH-]C(=O)ON=C", "electron_affinity_kcal_per_mol": 44.1}
{"radical": "CC(CO)OP([O])(=O)O", "anion": "CC(CO)OP(=O)([O-])O", "electron_affinity_kcal_per_mol": 108.2}
{"radical": "CCOC1CC[N]1", "anion": "CCOC1CC[N-]1", "electron_affinity_kcal_per_mol": 24.9}